# Conformers (computed, gas phase, atoms numbered as in the SMILES, hydrogens last, ±0.4 kJ/mol)

## C#CCCOC(=O)/C=C\c1ccccc1

| conformer | shape | relative energy (kJ/mol) |
| --- | --- | --- |
| 1 | C2-C3-C4-O5 -176°; C3-C4-O5-C6 -81°; C4-O5-C6-O7 0°; O5-C6-C8-C9 -177°; C8-C9-C10-C11 -6° | 0.00 |
| 2 | C2-C3-C4-O5 -175°; C3-C4-O5-C6 -81°; C4-O5-C6-O7 1°; O5-C6-C8-C9 176°; C8-C9-C10-C11 -177° | 0.08 |
| 3 | C2-C3-C4-O5 -180°; C3-C4-O5-C6 180°; C4-O5-C6-O7 0°; O5-C6-C8-C9 -179°; C8-C9-C10-C11 179° | 0.90 |
| 4 | C2-C3-C4-O5 174°; C3-C4-O5-C6 83°; C4-O5-C6-O7 2°; O5-C6-C8-C9 47°; C8-C9-C10-C11 41° | 1.67 |
| 5 | C2-C3-C4-O5 61°; C3-C4-O5-C6 79°; C4-O5-C6-O7 1°; O5-C6-C8-C9 175°; C8-C9-C10-C11 151° | 2.53 |

## C#CCCOC(=O)/C=C/c1cccs1

| conformer | shape | relative energy (kJ/mol) |
| --- | --- | --- |
| 1 | C2-C3-C4-O5 -62°; C3-C4-O5-C6 -80°; C4-O5-C6-O7 0°; O5-C6-C8-C9 178°; C8-C9-C10-C11 180° | 0.00 |
| 2 | C2-C3-C4-O5 -66°; C3-C4-O5-C6 177°; C4-O5-C6-O7 0°; O5-C6-C8-C9 -179°; C8-C9-C10-C11 179° | 1.36 |
| 3 | C2-C3-C4-O5 175°; C3-C4-O5-C6 81°; C4-O5-C6-O7 1°; O5-C6-C8-C9 1°; C8-C9-C10-C11 -179° | 1.54 |
| 4 | C2-C3-C4-O5 -60°; C3-C4-O5-C6 -80°; C4-O5-C6-O7 -2°; O5-C6-C8-C9 -4°; C8-C9-C10-C11 179° | 2.23 |
| 5 | C2-C3-C4-O5 -174°; C3-C4-O5-C6 -81°; C4-O5-C6-O7 0°; O5-C6-C8-C9 -180°; C8-C9-C10-C11 -1° | 3.14 |

## C#CCOC(=O)/C=C/C#N

| conformer | shape | relative energy (kJ/mol) |
| --- | --- | --- |
| 1 | C2-C3-O4-C5 180°; C3-O4-C5-O6 0°; O4-C5-C7-C8 180° | 0.00 |
| 2 | C2-C3-O4-C5 82°; C3-O4-C5-O6 2°; O4-C5-C7-C8 -179° | 0.31 |
| 3 | C2-C3-O4-C5 -179°; C3-O4-C5-O6 0°; O4-C5-C7-C8 0° | 2.35 |
| 4 | C2-C3-O4-C5 80°; C3-O4-C5-O6 3°; O4-C5-C7-C8 4° | 3.26 |

## C#CCOC(=O)/C=C\C#N

| conformer | shape | relative energy (kJ/mol) |
| --- | --- | --- |
| 1 | C2-C3-O4-C5 180°; C3-O4-C5-O6 0°; O4-C5-C7-C8 180° | 0.00 |
| 2 | C2-C3-O4-C5 79°; C3-O4-C5-O6 2°; O4-C5-C7-C8 -4° | 0.65 |
| 3 | C2-C3-O4-C5 81°; C3-O4-C5-O6 2°; O4-C5-C7-C8 -178° | 0.72 |
| 4 | C2-C3-O4-C5 180°; C3-O4-C5-O6 0°; O4-C5-C7-C8 0° | 1.85 |